Conformers, calculated (isolated molecules, atoms numbered as in the SMILES, hydrogens last, machine-learned potential, ±0.4 kJ/mol):

CO/C(=N/O)[C@@]1(C(F)(F)F)C[C@@H](O)C[C@@H]1CNC=O:

conformer: shape | relative energy (kJ/mol)
- 1: C1-O2-C3-N4 2°; C3-N4-O5-H23 179°; O2-C3-C6-C7 99°; C3-C6-C7-F8 -52°; C11-C12-O13-H27 177° | 0.0
- 2: C1-O2-C3-N4 2°; C3-N4-O5-H23 177°; O2-C3-C6-C7 99°; C3-C6-C7-F8 -52°; C11-C12-O13-H27 -63° | 0.5
- 3: C1-O2-C3-N4 7°; C3-N4-O5-H23 -171°; O2-C3-C6-C7 -165°; C3-C6-C7-F8 -68°; C11-C12-O13-H27 35° | 2.3
- 4: C1-O2-C3-N4 -2°; C3-N4-O5-H23 180°; O2-C3-C6-C7 97°; C3-C6-C7-F8 -54°; C11-C12-O13-H27 -169° | 4.9
- 5: C1-O2-C3-N4 0°; C3-N4-O5-H23 178°; O2-C3-C6-C7 100°; C3-C6-C7-F8 68°; C11-C12-O13-H27 59° | 5.4

CO/C(=N/O)[C@@]1(C(F)(F)F)C[C@@H](O)C[C@H]1CNC=O:

- 1: C1-O2-C3-N4 3°; C3-N4-O5-H23 178°; O2-C3-C6-C7 -105°; C3-C6-C7-F8 49°; C11-C12-O13-H27 -169°; hydrogen bond N17-H···O13 2.02 Å | 0.0
- 2: C1-O2-C3-N4 4°; C3-N4-O5-H23 178°; O2-C3-C6-C7 -105°; C3-C6-C7-F8 -73°; C11-C12-O13-H27 -67°; hydrogen bond N17-H···O13 2.05 Å | 0.3
- 3: C1-O2-C3-N4 3°; C3-N4-O5-H23 178°; O2-C3-C6-C7 80°; C3-C6-C7-F8 -71°; C11-C12-O13-H27 87°; hydrogen bond O13-H···O19 1.93 Å | 4.6
- 4: C1-O2-C3-N4 -3°; C3-N4-O5-H23 130°; O2-C3-C6-C7 -97°; C3-C6-C7-F8 47°; C11-C12-O13-H27 -168°; hydrogen bond O5-H···O19 2.01 Å | 7.7
- 5: C1-O2-C3-N4 5°; C3-N4-O5-H23 177°; O2-C3-C6-C7 8°; C3-C6-C7-F8 57°; C11-C12-O13-H27 -77° | 9.0

CO/C(=N/O)[C@@]1(C(F)(F)F)C[C@H](O)C[C@@H]1CNC=O:

- 1: C1-O2-C3-N4 1°; C3-N4-O5-H23 -175°; O2-C3-C6-C7 10°; C3-C6-C7-F8 -179°; C11-C12-O13-H27 -64° | 0.0
- 2: C1-O2-C3-N4 -4°; C3-N4-O5-H23 -179°; O2-C3-C6-C7 13°; C3-C6-C7-F8 62°; C11-C12-O13-H27 169° | 7.0
- 3: C1-O2-C3-N4 -3°; C3-N4-O5-H23 143°; O2-C3-C6-C7 -100°; C3-C6-C7-F8 -178°; C11-C12-O13-H27 175° | 9.6
- 4: C1-O2-C3-N4 1°; C3-N4-O5-H23 -178°; O2-C3-C6-C7 13°; C3-C6-C7-F8 -63°; C11-C12-O13-H27 77° | 10.3
- 5: C1-O2-C3-N4 -1°; C3-N4-O5-H23 178°; O2-C3-C6-C7 -107°; C3-C6-C7-F8 172°; C11-C12-O13-H27 175° | 11.0

CO/C(=N/O)[C@@]1(C=O)SCC[C@@H]2O[C@H]([C@H](C)c3cc(Cl)[nH]n3)C[C@@H]21:

- 1: C1-O2-C3-N4 -4°; C3-N4-O5-H28 179°; O2-C3-C6-C7 130°; C3-C6-C7-O8 148°; O13-C14-C15-C16 63° | 0.0
- 2: C1-O2-C3-N4 1°; C3-N4-O5-H28 172°; O2-C3-C6-C7 137°; C3-C6-C7-O8 -63°; O13-C14-C15-C16 62°; C3 on C6 axial; C7 on C6 equatorial; O13 on C12 equatorial; C23 on C24 axial | 1.2
- 3: C1-O2-C3-N4 0°; C3-N4-O5-H28 -173°; O2-C3-C6-C7 -139°; C3-C6-C7-O8 -148°; O13-C14-C15-C16 60° | 2.6
- 4: C1-O2-C3-N4 -1°; C3-N4-O5-H28 177°; O2-C3-C6-C7 139°; C3-C6-C7-O8 142°; O13-C14-C15-C16 178°; C3 on C6 axial; C7 on C6 equatorial; O13 on C12 equatorial; C23 on C24 axial | 5.3
- 5: C1-O2-C3-N4 0°; C3-N4-O5-H28 175°; O2-C3-C6-C7 129°; C3-C6-C7-O8 -40°; O13-C14-C15-C16 -53° | 6.0

CO/C(=N/O)[C@@H]1C[C@H]2[C@H](C)CN[C@@H]2C1:

- 1: C1-O2-C3-N4 -1°; C3-N4-O5-H18 178°; O2-C3-C6-C7 48° | 0.0
- 2: C1-O2-C3-N4 0°; C3-N4-O5-H18 179°; O2-C3-C6-C7 54° | 3.0
- 3: C1-O2-C3-N4 1°; C3-N4-O5-H18 179°; O2-C3-C6-C7 -125° | 4.3

CO/C(=N/O)[C@@H]1C[C@H]2[C@H](C)CN[C@H]2C1:

- 1: C1-O2-C3-N4 1°; C3-N4-O5-H18 -177°; O2-C3-C6-C7 89° | 0.0
- 2: C1-O2-C3-N4 1°; C3-N4-O5-H18 -179°; O2-C3-C6-C7 63° | 3.3
- 3: C1-O2-C3-N4 -1°; C3-N4-O5-H18 180°; O2-C3-C6-C7 46° | 3.4
- 4: C1-O2-C3-N4 1°; C3-N4-O5-H18 -179°; O2-C3-C6-C7 86° | 3.6